# Computed reaction energies (gas phase, 298.15 K, ±0.02 to 0.05 eV)

reaction	type	ΔH (eV)
CN=C(CCc1ccccc1)NC(C)=O + hydrogen ([H][H]) = CNC(CCc1ccccc1)NC(C)=O	hydrogenation of the C=N bond	-0.761
CN=C(CCc1ccccc1)NC(C)=O + nitric acid (O[N+](=O)[O-]) = CN=C(CCc1ccc([N+](=O)[O-])cc1)NC(C)=O + water (O)	nitration of the aromatic ring with nitric acid	-1.349
CN=C(CCc1ccccc1)NC(C)=O + methane (C) = ethane (CC) + CN=C(CCc1ccccc1)NC=O	exchange of groups with methane	0.380
CN=C(CCc1ccccc1)NC(C)=O + chlorine (ClCl) = CN=C(CC(Cl)c1ccccc1)NC(C)=O + hydrogen chloride (Cl)	chlorination of a saturated carbon	-1.246
CC(=O)CC=NOC(=O)Cc1cccs1 + methane (C) = acetaldehyde (CC=O) + CCC=NOC(=O)Cc1cccs1	exchange of groups with methane	0.405
CC(=O)CC=NOC(=O)Cc1cccs1 + hydrogen ([H][H]) = CC(O)CC=NOC(=O)Cc1cccs1	hydrogenation of the C=O bond	-0.694
CC(=O)CC=NOC(=O)Cc1cccs1 + chlorine (ClCl) = O=C(CCl)CC=NOC(=O)Cc1cccs1 + hydrogen chloride (Cl)	chlorination of a saturated carbon	-1.053
CC(=O)CC=NOC(=O)Cc1cccs1 + methanol (CO) = COC(C)(O)CC=NOC(=O)Cc1cccs1	addition of methanol to the carbonyl group	-0.383
NC(=S)CCc1ccccc1 + chlorine (ClCl) = NC(=S)CCc1cccc(Cl)c1 + hydrogen chloride (Cl)	chlorination of the aromatic ring	-1.283
NC(=S)CCc1ccccc1 + chlorine (ClCl) = NC(=S)CCc1ccc(Cl)cc1 + hydrogen chloride (Cl)	chlorination of the aromatic ring	-1.273
NC(=S)CCc1ccccc1 + chlorine (ClCl) = NC(=S)C(Cl)Cc1ccccc1 + hydrogen chloride (Cl)	chlorination of a saturated carbon	-1.304
NC(=S)CCc1ccccc1 + nitric acid (O[N+](=O)[O-]) = NC(=S)CCc1cccc([N+](=O)[O-])c1 + water (O)	nitration of the aromatic ring with nitric acid	-1.334
COCC(F)(F)F + chlorine (ClCl) = FC(F)(F)COCCl + hydrogen chloride (Cl)	chlorination of a saturated carbon	-1.357
COCC(F)(F)F + chlorine (ClCl) = COC(Cl)C(F)(F)F + hydrogen chloride (Cl)	chlorination of a saturated carbon	-1.266
COCC(F)(F)F + methane (C) = CCOC + fluoroform (FC(F)F)	exchange of groups with methane	0.225
COCC(F)(F)F + methane (C) = CC(F)(F)F + dimethyl ether (COC)	exchange of groups with methane	0.004
C#CCC(CC=O)CCCl + methane (C) = propyne (C#CC) + CC(CC=O)CCCl	exchange of groups with methane	0.096
C#CCC(CC=O)CCCl = C#CCC(C=C)CC=O + hydrogen chloride (Cl)	loss of hydrogen chloride	0.631
C#CCC(CC=O)CCCl + methane (C) = C#CCC(CC)CCCl + formaldehyde (C=O)	exchange of groups with methane	0.422
C#CCC(CC=O)CCCl + chlorine (ClCl) = C#CCC(CCCl)C(Cl)C=O + hydrogen chloride (Cl)	chlorination of a saturated carbon	-1.214
Cc1cccc(C(=O)CC(=O)O)c1 + methylamine (CN) = CN=C(CC(=O)O)c1cccc(C)c1 + water (O)	imine formation with methylamine	-0.080
Cc1cccc(C(=O)CC(=O)O)c1 = CC(=O)c1cccc(C)c1 + carbon dioxide (O=C=O)	loss of carbon dioxide	-0.392
Cc1cccc(C(=O)CC(=O)O)c1 + hydroxylamine (NO) = Cc1cccc(C(CC(=O)O)=NO)c1 + water (O)	oxime formation	-0.434
Cc1cccc(C(=O)CC(=O)O)c1 + nitric acid (O[N+](=O)[O-]) = Cc1cc(C(=O)CC(=O)O)cc([N+](=O)[O-])c1 + water (O)	nitration of the aromatic ring with nitric acid	-1.256
Fc1ccc(CC=C=CC2CC2)cc1 + nitric acid (O[N+](=O)[O-]) = O=[N+]([O-])c1cc(F)ccc1CC=C=CC1CC1 + water (O)	nitration of the aromatic ring with nitric acid	-1.210
Fc1ccc(CC=C=CC2CC2)cc1 + hydrogen chloride (Cl) = Fc1ccc(CC=CC(Cl)C2CC2)cc1	addition of hydrogen chloride to the C=C bond	-1.102
Fc1ccc(CC=C=CC2CC2)cc1 + bromine (BrBr) = Fc1ccc(CC(Br)C(Br)=CC2CC2)cc1	addition of bromine to the C=C bond	-1.808
Fc1ccc(CC=C=CC2CC2)cc1 + chlorine (ClCl) = Fc1ccc(CC=C=CC2CC2)c(Cl)c1 + hydrogen chloride (Cl)	chlorination of the aromatic ring	-1.276
CSc1cccc(SC)n1 + chlorine (ClCl) = CSc1cc(Cl)cc(SC)n1 + hydrogen chloride (Cl)	chlorination of the aromatic ring	-1.265
CSc1cccc(SC)n1 + hydrogen peroxide (OO) = CSc1cccc(S(C)=O)n1 + water (O)	oxidation of the sulfur atom with hydrogen peroxide	-2.126
CSc1cccc(SC)n1 + nitric acid (O[N+](=O)[O-]) = CSc1ccc([N+](=O)[O-])c(SC)n1 + water (O)	nitration of the aromatic ring with nitric acid	-1.201
CSc1cccc(SC)n1 + chlorine (ClCl) = CSc1ccc(Cl)c(SC)n1 + hydrogen chloride (Cl)	chlorination of the aromatic ring	-1.226
CC=CC1CCC1 + chlorine (ClCl) = CC=CC1(Cl)CCC1 + hydrogen chloride (Cl)	chlorination of a saturated carbon	-1.397
CC=CC1CCC1 + hydrogen bromide (Br) = CC(Br)CC1CCC1	addition of hydrogen bromide to the C=C bond	-0.765
CC=CC1CCC1 + hydrogen chloride (Cl) = CCC(Cl)C1CCC1	addition of hydrogen chloride to the C=C bond	-0.705
CC=CC1CCC1 + water (O) = CCC(O)C1CCC1	addition of water to the C=C bond	-0.434
NC(=O)c1ccc(OCc2ccccc2)cc1N(N)B(O)O + chlorine (ClCl) = NC(=O)c1ccc(OCc2ccccc2Cl)cc1N(N)B(O)O + hydrogen chloride (Cl)	chlorination of the aromatic ring	-1.177
NC(=O)c1ccc(OCc2ccccc2)cc1N(N)B(O)O + chlorine (ClCl) = NC(=O)c1c(Cl)cc(OCc2ccccc2)cc1N(N)B(O)O + hydrogen chloride (Cl)	chlorination of the aromatic ring	-0.974
NC(=O)c1ccc(OCc2ccccc2)cc1N(N)B(O)O + methane (C) = Cc1ccc(OCc2ccccc2)cc1N(N)B(O)O + formamide (NC=O)	exchange of groups with methane	0.349
NC(=O)c1ccc(OCc2ccccc2)cc1N(N)B(O)O + water (O) = ammonia (N) + NN(B(O)O)c1cc(OCc2ccccc2)ccc1C(=O)O	hydrolysis of the C(=O)-N bond	-0.036
CCc1cccc2cc(C3CC3)[nH]c12 + nitric acid (O[N+](=O)[O-]) = CCc1ccc([N+](=O)[O-])c2cc(C3CC3)[nH]c12 + water (O)	nitration of the aromatic ring with nitric acid	-1.414
CCc1cccc2cc(C3CC3)[nH]c12 + chlorine (ClCl) = CC(Cl)c1cccc2cc(C3CC3)[nH]c12 + hydrogen chloride (Cl)	chlorination of a saturated carbon	-1.381
CCc1cccc2cc(C3CC3)[nH]c12 + hydrogen ([H][H]) = CCCc1cc2cccc(CC)c2[nH]1	opening of the three-membered ring with hydrogen	-1.569
CCc1cccc2cc(C3CC3)[nH]c12 + hydrogen ([H][H]) = CCc1cccc2cc(C(C)C)[nH]c12	opening of the three-membered ring with hydrogen	-1.609